Isomers, computed (gas phase, 298.15 K):

C6H11FOS (±0.8 kJ/mol):

isomer: enthalpy above the lowest of these (kJ/mol)
C[S@@](=O)[C@H]1CC[C@H](F)C1: 0
C[S@@](=O)[C@@H]1CC[C@@H](F)C1: 3
C[S@@](=O)[C@H]1CC[C@@H](F)C1: 8
C[S@@](=O)[C@@H]1CC[C@H](F)C1: 9

C5H8N2O2 (±0.8 kJ/mol):

CC(=O)C/N=C/C(N)=O: 0
CC(=O)C/N=C\C(N)=O: 19

C7H11NO4 (±0.9 kJ/mol):

CC(=O)O[C@@H]1C(=O)OC[C@H]1CN: 0
CC(=O)O[C@@H]1C(=O)OC[C@@H]1CN: 9

C16H15N3O2 (±1.3 kJ/mol):

CN(c1ccccc1)c1ccc([C@@H](O)/C=N/O)cc1C#N: 0
CN(c1ccccc1)c1ccc([C@@H](O)/C=N\O)cc1C#N: 4

C10H18N8O3SSi (±1.4 kJ/mol):

C[C@@H](n1cnc(S(=O)(=O)N/C=N\O[Si](C)(C)C)n1)n1nccn1: 0
C[C@@H](n1cnc(S(=O)(=O)N/C=N/O[Si](C)(C)C)n1)n1nccn1: 17

C10H16O (±2 kJ/mol):

C=C(C)C1=CCC[C@@H]1CCO: 0
C=C(C)[C@@H]1CCC=C1CCO: 9
CC/C(=C\CC(C)=O)C1CC1: 44
OCC1=CCC[C@@H]1C1CCC1: 45
OCCC1=CCC[C@@H]1C1CC1: 47
C=C(C)[C@@H]1CCC=C1COC: 55
CC(C)[C@@H]1CCC=C1[C@H]1CO1: 62
C=CCC1=CCC[C@@H]1COC: 66
C=CC/C=C(\CCO)C1CC1: 122
C=CC/C(=C\CCO)C1CC1: 123
OCC/C(=C\C1CC1)C1CC1: 143
C=C(C)/C=C(\COC)C1CC1: 153

C5H11FO2S (±0.8 kJ/mol):

CS[C@@H](O)[C@H](O)CCF: 0
CS[C@@H](O)[C@@H](O)CCF: 3

C10H10N2O5S (±1.2 kJ/mol):

C[S@@](=O)/C=N\OC(=O)Cc1ccc([N+](=O)[O-])cc1: 0
C[S@@](=O)/C=N/OC(=O)Cc1ccc([N+](=O)[O-])cc1: 7